**Bond dissociation enthalpy by substituent, computed (gas phase, 298.15 K, ±0.6 kcal/mol)**

substituent: molecule | product | bond dissociation enthalpy (kcal/mol)
propynyl: CC#CCOC(=O)OCC | CC#CCOC([O])=O + [CH2]C | 90.0
H: CCOC(=O)OC | [CH2]C + COC([O])=O | 90.0
ethynyl: C#CCOC(=O)OCC | C#CCOC([O])=O + [CH2]C | 90.6
acetyl: CCOC(=O)OCC(C)=O | [CH2]C + CC(=O)COC([O])=O | 91.3
methylsulfinyl: CCOC(=O)OCS(C)=O | [CH2]C + CS(=O)COC([O])=O | 91.9
methylsulfonyl: CCOC(=O)OCS(C)(=O)=O | [CH2]C + CS(=O)(=O)COC([O])=O | 92.5

aminomethyl: C=CCOC(=O)c1cccc(CN)c1 | C=CC[O] + NCc1cccc([C]=O)c1 | 100.2
methyl: C=CCOC(=O)c1cccc(C)c1 | C=CC[O] + Cc1cccc([C]=O)c1 | 100.3
phenyl: C=CCOC(=O)c1cccc(-c2ccccc2)c1 | C=CC[O] + O=[C]c1cccc(-c2ccccc2)c1 | 100.5
hydroxymethyl: C=CCOC(=O)c1cccc(CO)c1 | C=CC[O] + O=[C]c1cccc(CO)c1 | 100.5
mercapto: C=CCOC(=O)c1cccc(S)c1 | C=CC[O] + O=[C]c1cccc(S)c1 | 100.6
chloro: C=CCOC(=O)c1cccc(Cl)c1 | C=CC[O] + O=[C]c1cccc(Cl)c1 | 100.9
carboxy: C=CCOC(=O)c1cccc(C(=O)O)c1 | C=CC[O] + O=[C]c1cccc(C(=O)O)c1 | 101.0
nitro: C=CCOC(=O)c1cccc([N+](=O)[O-])c1 | C=CC[O] + O=[C]c1cccc([N+](=O)[O-])c1 | 101.7

phenyl: CC(=O)OC1CN(c2ccccc2)CCO1 | CC(=O)OC1CN(c2ccccc2)C[CH]O1 + [H] | 97.5
formyl: CC(=O)OC1CN(C=O)CCO1 | CC(=O)OC1CN(C=O)C[CH]O1 + [H] | 98.0
ethyl: CCN1CCOC(OC(C)=O)C1 | CCN1C[CH]OC(OC(C)=O)C1 + [H] | 98.2
tert-butyl: CC(=O)OC1CN(C(C)(C)C)CCO1 | CC(=O)OC1CN(C(C)(C)C)C[CH]O1 + [H] | 98.3
bromo: CC(=O)OC1CN(Br)CCO1 | CC(=O)OC1CN(Br)C[CH]O1 + [H] | 98.4
hydroxymethyl: CC(=O)OC1CN(CO)CCO1 | CC(=O)OC1CN(CO)C[CH]O1 + [H] | 98.4
acetamido: CC(=O)NN1CCOC(OC(C)=O)C1 | CC(=O)NN1C[CH]OC(OC(C)=O)C1 + [H] | 98.5
methoxycarbonyl: COC(=O)N1CCOC(OC(C)=O)C1 | COC(=O)N1C[CH]OC(OC(C)=O)C1 + [H] | 98.5